Calculated isomers (isolated molecules, 298.15 K)

**C16H20FNO2S (±4 kJ/mol)**

isomer: ΔH relative to the lowest isomer listed (kJ/mol)
CC(=O)N[C@@H]1C[C@@](F)(C(=O)c2ccsc2)[C@@H]2CC[C@@H]2[C@H]1C: 0
O=C(c1cccc(F)c1)N1CCCC[C@@H]2OCSC[C@H]2C1: 20

**C12H19NO2 (±3 kJ/mol)**

CO/C(Cc1ccco1)=N/CC(C)(C)C: 0
CO/C(CC(C)(C)C)=N/Cc1ccco1: 7
O=[N+]([O-])[C@@]12CCC[C@@H]1CC[C@H]1CCC[C@@H]12: 100

**C6H9N3OS (±0.9 kJ/mol)**

CSC/C=C/CC(=O)N=[N+]=[N-]: 0
CSC/C=C\CC(=O)N=[N+]=[N-]: 7

**C11H19ClN2O (±1 kJ/mol)**

CC1(C)CC[C@@H]2[C@H](C1)NC[C@@]2(Cl)/C=N/O: 0
CC1(C)CC[C@@H]2[C@@H](C1)NC[C@]2(Cl)/C=N/O: 2
CC1(C)CC[C@@H]2[C@@H](C1)NC[C@@]2(Cl)/C=N\O: 2
CC1(C)CC[C@@H]2[C@@H](C1)NC[C@]2(Cl)/C=N\O: 12

**C14H18O (±1 kJ/mol)**

C=C[C@@H](OC/C=C/C)c1ccc(C)cc1: 0
C=C[C@@H](OC/C=C\C)c1ccc(C)cc1: 4

**C15H20O2 (±1.1 kJ/mol)**

COc1ccc([C@@H]2CC[C@H](C(C)C)C2=O)cc1: 0
COc1ccc([C@@H]2CC[C@@H](C(C)C)C2=O)cc1: 1

**C7H14N2 (±0.8 kJ/mol)**

C=CCC/C(CN)=N\C: 0
C=CCC/C(CN)=N/C: 8

**C18H26N2O (±1.3 kJ/mol)**

C(=N\[C@@H](NC1CCCC1)c1ccccc1)/[C@@H]1CCCCO1: 0
C(=N/[C@@H](NC1CCCC1)c1ccccc1)/[C@H]1CCCCO1: 28
C(=N/[C@@H](NC1CCCC1)c1ccccc1)/[C@@H]1CCCCO1: 28